## Geometry and vibrations, calculated (isolated molecules, Å, at the energy minimum)

### C#C[C@]1(CCC[C@H]2CC[C@H]2NN)CC[C@@H](CC)CNC1, C17H31N3

51
C#C[C@]1(CCC[C@H]2CC[C@H]2NN)CC[C@@H](CC)CNC1 C17H31N3
C -0.2498 -0.9455 -3.5378
C -0.1226 -1.0158 -2.3399
C 0.0451 -1.0779 -0.8826
C 0.7394 0.2095 -0.3953
C -0.0016 1.5123 -0.6612
C 0.8091 2.7222 -0.2116
C 0.0728 4.0162 -0.4753
C -1.2574 4.2771 0.2713
C -0.8584 5.7650 0.3697
C 0.6027 5.3599 0.0908
N 1.3062 5.1970 1.3512
N 2.6762 4.8682 1.1045
C 0.9591 -2.2685 -0.5225
C 0.5005 -3.6316 -1.0444
C -0.4365 -4.4090 -0.1159
C 0.3402 -5.1359 0.9812
C -0.5309 -5.9920 1.8926
C -1.5193 -3.5156 0.4976
N -1.9886 -2.4715 -0.4065
C -1.3340 -1.1894 -0.2105
H -0.3696 -0.8962 -4.5914
H 0.9127 0.1034 0.6804
H 1.7230 0.2594 -0.8693
H -0.2226 1.5914 -1.7290
H -0.9620 1.5153 -0.1391
H 1.0208 2.6476 0.8579
H 1.7751 2.7326 -0.7212
H -0.0885 4.1407 -1.5496
H -2.1842 4.0374 -0.2454
H -1.2537 3.7984 1.2497
H -1.2685 6.3538 -0.4484
H -1.0476 6.2798 1.3114
H 1.1672 5.9844 -0.6109
H 1.2368 6.0663 1.8691
H 3.0315 4.3918 1.9210
H 3.2320 5.7057 0.9638
H 1.9449 -2.0415 -0.9324
H 1.0754 -2.2865 0.5659
H 1.3791 -4.2540 -1.2283
H 0.0162 -3.4846 -2.0091
H -0.9370 -5.1667 -0.7273
H 1.0966 -5.7676 0.5106
H 0.8834 -4.3996 1.5819
H -1.1015 -6.7179 1.3113
H 0.0761 -6.5427 2.6101
H -1.2398 -5.3881 2.4579
H -1.1287 -3.0692 1.4261
H -2.3700 -4.1334 0.7855
H -2.9829 -2.3480 -0.2980
H -1.1872 -0.9733 0.8606
H -1.9793 -0.4135 -0.6196

Harmonic vibrations (cm^-1): 17, 25, 42, 63, 90, 93, 104, 110, 128, 133, 141, 161, 194, 196, 215, 232, 244, 258, 278, 299, 305, 326, 351, 361, 405, 427, 430, 446, 461, 495, 556, 575, 583, 636, 642, 651, 677, 696, 738, 748, 778, 782, 808, 826, 840, 862, 870, 905, 910, 927, 938, 952, 960, 979, 997, 1002, 1009, 1038, 1045, 1059, 1062, 1071, 1078, 1100, 1114, 1128, 1143, 1148, 1172, 1184, 1190, 1193, 1206, 1212, 1225, 1253, 1257, 1259, 1269, 1282, 1286, 1287, 1292, 1306, 1313, 1326, 1335, 1338, 1350, 1355, 1365, 1372, 1390, 1393, 1395, 1395, 1404, 1412, 1416, 1428, 1473, 1478, 1482, 1485, 1486, 1491, 1493, 1494, 1500, 1503, 1504, 1510, 1511, 1516, 1668, 2161, 2926, 2933, 2991, 3009, 3012, 3018, 3021, 3023, 3032, 3034, 3037, 3038, 3052, 3058, 3060, 3066, 3067, 3072, 3078, 3087, 3096, 3096, 3106, 3112, 3114, 3129, 3449, 3462, 3469, 3572, 3578
Zero-point energy: 292.0 kcal/mol
Entropy at 298.15 K (vibrations below 60 cm^-1 counted as 60): 640.2 J/(mol K)
Rotational constants (GHz): 0.680, 0.116, 0.112

### NCc1cccnc1Cc1ccccc1, C13H14N2

29
NCc1cccnc1Cc1ccccc1 C13H14N2
N -1.9761 1.1290 0.4767
C -0.7885 1.5870 1.1992
C 0.0872 0.4871 1.7514
C -0.2187 -0.0724 2.9875
C 0.5261 -1.1375 3.4729
C 1.5701 -1.6085 2.6918
N 1.9018 -1.0773 1.5123
C 1.1825 -0.0465 1.0518
C 1.6161 0.4955 -0.2880
C 0.6674 0.1203 -1.4024
C 0.3075 -1.2158 -1.5942
C -0.5789 -1.5710 -2.6030
C -1.1223 -0.5947 -3.4344
C -0.7657 0.7358 -3.2545
C 0.1260 1.0882 -2.2446
H -2.5138 0.5061 1.0661
H -1.6977 0.5896 -0.3347
H -1.1250 2.2130 2.0265
H -0.2216 2.2314 0.5295
H -1.0418 0.3304 3.5655
H 0.3088 -1.5889 4.4298
H 2.1769 -2.4414 3.0227
H 2.6045 0.0834 -0.4878
H 1.7114 1.5811 -0.2489
H 0.7233 -1.9739 -0.9428
H -0.8492 -2.6088 -2.7393
H -1.8178 -0.8705 -4.2142
H -1.1846 1.5012 -3.8923
H 0.3920 2.1281 -2.1026

Harmonic vibrations (cm^-1): 26, 53, 58, 115, 118, 188, 213, 261, 274, 356, 358, 408, 411, 463, 473, 517, 575, 612, 625, 633, 712, 732, 761, 783, 820, 844, 861, 865, 897, 919, 921, 949, 965, 992, 997, 1008, 1018, 1050, 1079, 1096, 1098, 1107, 1155, 1172, 1179, 1200, 1220, 1225, 1254, 1278, 1298, 1328, 1344, 1368, 1370, 1393, 1472, 1482, 1488, 1489, 1503, 1532, 1619, 1631, 1634, 1652, 1662, 3053, 3056, 3105, 3110, 3164, 3170, 3174, 3175, 3187, 3196, 3207, 3208, 3489, 3574
Zero-point energy: 153.0 kcal/mol
Entropy at 298.15 K (vibrations below 60 cm^-1 counted as 60): 470.1 J/(mol K)
Rotational constants (GHz): 1.155, 0.427, 0.375

### FC(F)(F)Cc1cccc(-c2cccs2)c1, C12H9F3S

25
FC(F)(F)Cc1cccc(-c2cccs2)c1 C12H9F3S
F -2.5547 2.7283 -3.0191
C -1.5166 2.0881 -2.4649
F -0.4964 2.1705 -3.3242
F -1.1701 2.7740 -1.3693
C -1.8766 0.6581 -2.1462
C -0.7346 -0.1048 -1.5340
C 0.1067 -0.8783 -2.3306
C 1.1643 -1.5722 -1.7557
C 1.3960 -1.4907 -0.3895
C 0.5633 -0.7180 0.4243
C 0.7968 -0.6046 1.8667
C 0.4938 0.4492 2.6915
C 0.8691 0.2250 4.0415
C 1.4510 -0.9971 4.2239
S 1.5407 -1.8767 2.7599
C -0.5056 -0.0377 -0.1637
H -2.7323 0.6946 -1.4738
H -2.1983 0.2006 -3.0800
H -0.0669 -0.9380 -3.3965
H 1.8161 -2.1711 -2.3755
H 2.2349 -2.0151 0.0480
H 0.0437 1.3627 2.3334
H 0.7218 0.9385 4.8371
H 1.8276 -1.4265 5.1364
H -1.1735 0.5415 0.4603

Harmonic vibrations (cm^-1): 20, 34, 52, 80, 100, 120, 229, 239, 266, 310, 335, 367, 414, 449, 492, 523, 541, 558, 599, 609, 629, 683, 705, 708, 722, 763, 800, 843, 851, 860, 882, 917, 919, 925, 933, 995, 1017, 1035, 1073, 1100, 1104, 1127, 1179, 1192, 1208, 1248, 1286, 1293, 1306, 1332, 1348, 1389, 1396, 1466, 1481, 1483, 1522, 1576, 1636, 1656, 3078, 3134, 3180, 3183, 3187, 3206, 3212, 3227, 3256
Zero-point energy: 113.8 kcal/mol
Entropy at 298.15 K (vibrations below 60 cm^-1 counted as 60): 491.6 J/(mol K)
Rotational constants (GHz): 1.048, 0.230, 0.198

### C[S@](=O)CC(=O)O/N=C/c1ccc(F)cc1, C10H10FNO3S

26
C[S@](=O)CC(=O)O/N=C/c1ccc(F)cc1 C10H10FNO3S
C 4.7994 -0.0634 -0.0968
S 4.1257 0.6249 1.4160
O 3.1714 -0.3675 1.9545
C 3.1402 1.9658 0.6554
C 2.0573 1.4093 -0.2247
O 2.1969 1.0936 -1.3712
O 0.9250 1.2755 0.5057
N -0.1506 0.7475 -0.2552
C -0.9838 0.2143 0.5532
C -2.2234 -0.3745 0.0509
C -2.5483 -0.3560 -1.3103
C -3.7290 -0.9262 -1.7539
C -4.5757 -1.5123 -0.8243
F -5.7192 -2.0625 -1.2552
C -4.2855 -1.5499 0.5257
C -3.0968 -0.9732 0.9577
H 5.4321 0.6801 -0.5787
H 3.9921 -0.3716 -0.7561
H 5.3951 -0.9184 0.2128
H 2.7298 2.5260 1.4912
H 3.8184 2.5816 0.0690
H -0.7810 0.1847 1.6206
H -1.8669 0.1064 -2.0094
H -4.0029 -0.9245 -2.7981
H -4.9747 -2.0181 1.2118
H -2.8457 -0.9915 2.0097

Harmonic vibrations (cm^-1): 13, 26, 39, 49, 71, 91, 149, 179, 189, 224, 237, 275, 297, 330, 387, 402, 411, 426, 434, 478, 531, 559, 593, 643, 689, 712, 730, 786, 801, 832, 855, 859, 882, 954, 957, 962, 979, 989, 994, 1003, 1033, 1100, 1114, 1148, 1176, 1215, 1238, 1272, 1288, 1322, 1330, 1343, 1375, 1444, 1447, 1455, 1469, 1554, 1632, 1658, 1673, 1816, 3049, 3090, 3131, 3154, 3163, 3167, 3187, 3207, 3220, 3221
Zero-point energy: 118.2 kcal/mol
Entropy at 298.15 K (vibrations below 60 cm^-1 counted as 60): 532.9 J/(mol K)
Rotational constants (GHz): 1.475, 0.153, 0.147

### N#CC[C@H]1C=CCC[C@H]1CO, C9H13NO

24
N#CC[C@H]1C=CCC[C@H]1CO C9H13NO
N 0.9413 0.9226 2.8838
C 0.1553 1.1589 2.0689
C -0.8484 1.4473 1.0446
C -0.5296 0.8728 -0.3503
C 0.6957 1.5238 -0.9261
C 1.8160 0.8700 -1.2372
C 2.0025 -0.6027 -1.0259
C 0.9586 -1.1714 -0.0736
C -0.4360 -0.6605 -0.4280
C -1.4858 -1.3577 0.4117
O -2.7645 -0.8372 0.0613
H -0.9311 2.5319 0.9659
H -1.8118 1.0718 1.3871
H -1.3878 1.1714 -0.9565
H 0.6416 2.5938 -1.0944
H 2.6412 1.4212 -1.6716
H 1.9488 -1.1125 -1.9929
H 3.0055 -0.7902 -0.6395
H 0.9694 -2.2624 -0.1164
H 1.2102 -0.8892 0.9489
H -0.6318 -0.9208 -1.4733
H -1.2831 -1.2020 1.4770
H -1.4404 -2.4326 0.2186
H -3.4356 -1.3464 0.5178

Harmonic vibrations (cm^-1): 54, 106, 115, 143, 186, 233, 281, 285, 290, 380, 384, 442, 451, 508, 514, 652, 720, 753, 777, 866, 883, 910, 960, 965, 992, 1007, 1046, 1062, 1082, 1101, 1128, 1147, 1186, 1205, 1236, 1249, 1269, 1285, 1299, 1328, 1352, 1380, 1381, 1401, 1408, 1433, 1458, 1482, 1484, 1507, 1536, 1706, 2292, 3002, 3017, 3019, 3044, 3048, 3052, 3063, 3071, 3102, 3113, 3144, 3170, 3856
Zero-point energy: 130.1 kcal/mol
Entropy at 298.15 K (vibrations below 60 cm^-1 counted as 60): 423.4 J/(mol K)
Rotational constants (GHz): 1.276, 1.038, 0.806

### C=C[C@H](OC(=O)CBr)[S@@](C)=O, C6H9BrO3S

20
C=C[C@H](OC(=O)CBr)[S@@](C)=O C6H9BrO3S
C -0.8643 2.7947 1.0723
C -0.5762 1.4943 1.0465
C -0.2711 0.7686 -0.2110
O -0.6169 -0.5964 -0.1003
C -1.0623 -1.1827 -1.2394
O -1.4730 -0.5875 -2.1941
C -0.9541 -2.6792 -1.1698
Br -1.7234 -3.4115 0.4473
S 1.5435 0.7775 -0.6181
C 2.1291 0.1465 0.9588
O 1.7121 -0.3355 -1.5828
H -1.0422 3.3086 2.0050
H -0.9327 3.3740 0.1613
H -0.5183 0.9144 1.9587
H -0.7466 1.2127 -1.0835
H -1.4794 -3.1125 -2.0104
H 0.0961 -2.9546 -1.1774
H 1.5972 -0.7739 1.1902
H 1.9955 0.8979 1.7340
H 3.1871 -0.0554 0.8127

Harmonic vibrations (cm^-1): 14, 45, 64, 66, 86, 116, 174, 218, 237, 247, 296, 334, 349, 411, 439, 516, 546, 562, 683, 691, 748, 794, 899, 929, 943, 957, 959, 968, 1019, 1086, 1113, 1151, 1189, 1250, 1250, 1286, 1315, 1327, 1349, 1461, 1464, 1466, 1473, 1687, 1814, 3049, 3108, 3116, 3152, 3160, 3160, 3181, 3202, 3248
Zero-point energy: 92.0 kcal/mol
Entropy at 298.15 K (vibrations below 60 cm^-1 counted as 60): 487.5 J/(mol K)
Rotational constants (GHz): 1.075, 0.364, 0.345